Calculated positions (Å), relaxed molecules. Atoms in the order of the SMILES, hydrogens last

17
C5H7F3OSi
F 0.930 -2.934 2.430
C 1.892 -2.251 1.810
F 2.472 -3.090 0.951
F 2.785 -1.872 2.700
O 1.418 -1.147 1.200
C 0.457 -1.368 0.227
C -0.196 -0.340 -0.317
C 0.014 1.047 0.055
C -0.640 2.103 -0.470
Si -1.957 2.119 -1.779
H 0.302 -2.399 -0.053
H -0.917 -0.585 -1.083
H 0.760 1.218 0.822
H -0.358 3.074 -0.072
H -3.200 2.691 -1.226
H -1.521 2.967 -2.906
H -2.245 0.766 -2.290

Bonds of each atom but hydrogen, with their lengths:
F1: C2 1.333
C2: F1 1.333, F3 1.333, F4 1.317, O5 1.347
F3: C2 1.333
F4: C2 1.317
O5: C2 1.347, C6 1.385
C6: O5 1.385, C7 1.334, H11 1.080
C7: C6 1.334, C8 1.451, H12 1.080
C8: C7 1.451, C9 1.349, H13 1.084
C9: C8 1.349, Si10 1.857, H14 1.087
Si10: C9 1.857, H15 1.476, H16 1.476, H17 1.475

Double bonds: C6=C7, C8=C9

C6=C7 Z: O5 and C8 on the same side
C8=C9 Z: C7 and Si10 on the same side

SMILES: FC(F)(F)O/C=C\C=C/[SiH3]

30
C10H17NO2
C -0.022 -2.977 -2.246
C -0.553 -1.816 -1.865
C 0.196 -0.774 -1.087
C 0.281 0.554 -1.871
C -1.058 1.226 -1.984
O -1.958 0.879 -2.704
O -1.179 2.289 -1.153
C -0.432 -0.594 0.298
C 0.321 0.365 1.223
C 1.700 -0.143 1.516
C 2.827 0.524 1.268
C -0.448 0.572 2.528
N -1.750 1.183 2.264
H -0.599 -3.705 -2.797
H 1.006 -3.227 -2.018
H -1.584 -1.588 -2.112
H 1.226 -1.120 -0.964
H 0.630 0.346 -2.881
H 0.985 1.229 -1.388
H -2.078 2.618 -1.280
H -1.464 -0.251 0.202
H -0.475 -1.576 0.779
H 0.410 1.344 0.741
H 1.757 -1.131 1.966
H 3.795 0.108 1.508
H 2.806 1.509 0.819
H -0.620 -0.398 3.001
H 0.179 1.159 3.208
H -2.277 1.273 3.123
H -1.620 2.119 1.901

Bonds of each atom but hydrogen, with their lengths:
C1: C2 1.332, H14 1.080, H15 1.082
C2: C1 1.332, C3 1.501, H16 1.084
C3: C2 1.501, C4 1.544, C8 1.531, H17 1.094
C4: C3 1.544, C5 1.502, H18 1.089, H19 1.088
C5: C4 1.502, O6 1.204, O7 1.355
O6: C5 1.204
O7: C5 1.355, H20 0.966
C8: C3 1.531, C9 1.530, H21 1.092, H22 1.094
C9: C8 1.530, C10 1.499, C12 1.529, H23 1.095
C10: C9 1.499, C11 1.333, H24 1.087
C11: C10 1.333, H25 1.081, H26 1.083
C12: C9 1.529, N13 1.462, H27 1.093, H28 1.095
N13: C12 1.462, H29 1.012, H30 1.012

Double bonds: C1=C2, C5=O6, C10=C11

C3 [C@@H]: H17, C4, C8 clockwise seen from C2
C9 [C@H]: H23, C10, C12 anticlockwise seen from C8

SMILES: C=C[C@@H](CC(=O)O)C[C@H](C=C)CN

22
C8H11NO2
C -3.193 0.743 -0.597
C -2.244 -0.116 -0.227
C -2.556 -1.404 0.485
O -2.256 -1.350 1.871
C -0.804 0.147 -0.539
O -0.044 -0.006 0.660
C 1.296 0.156 0.548
C 1.980 0.448 -0.560
C 3.476 0.609 -0.581
C 4.099 0.453 0.732
N 4.572 0.325 1.779
H -4.237 0.530 -0.416
H -2.952 1.676 -1.089
H -3.620 -1.617 0.412
H -2.012 -2.226 0.007
H -1.354 -1.029 1.950
H -0.438 -0.577 -1.274
H -0.663 1.155 -0.938
H 1.782 0.017 1.504
H 1.487 0.588 -1.509
H 3.929 -0.121 -1.254
H 3.748 1.595 -0.964

Bonds of each atom but hydrogen, with their lengths:
C1: C2 1.332, H12 1.081, H13 1.082
C2: C1 1.332, C3 1.504, C5 1.497
C3: C2 1.504, O4 1.419, H14 1.088, H15 1.095
O4: C3 1.419, H16 0.961
C5: C2 1.497, O6 1.428, H17 1.095, H18 1.093
O6: C5 1.428, C7 1.354
C7: O6 1.354, C8 1.334, H19 1.081
C8: C7 1.334, C9 1.505, H20 1.079
C9: C8 1.505, C10 1.462, H21 1.091, H22 1.092
C10: C9 1.462, N11 1.156
N11: C10 1.156

Double bonds: C1=C2, C7=C8
Triple bond: C10#N11

C7=C8 E: O6 and C9 on opposite sides

SMILES: C=C(CO)CO/C=C/CC#N